# Effects of one substituent (computed, gas phase, 298.15 K, ±2 kJ/mol)

## Bond dissociation enthalpy

substituent	molecule	product	bond dissociation enthalpy (kJ/mol)
aminomethyl	C=CCS(=O)(=O)NCCN	C=CCS(=O)(=O)[N]CCN + [H]	425.6
tert-butyl	C=CCS(=O)(=O)NCC(C)(C)C	C=CCS(=O)(=O)[N]CC(C)(C)C + [H]	418.6
methylthio	C=CCS(=O)(=O)NCSC	C=CCS(=O)(=O)[N]CSC + [H]	427.0
chloro	C=CCS(=O)(=O)NCCl	C=CCS(=O)(=O)[N]CCl + [H]	438.3
hydroxymethyl	C=CCS(=O)(=O)NCCO	C=CCS(=O)(=O)[N]CCO + [H]	421.9
isopropyl	C=CCS(=O)(=O)NCC(C)C	C=CCS(=O)(=O)[N]CC(C)C + [H]	419.6
cyclopropyl	C=CCS(=O)(=O)NCC1CC1	C=CCS(=O)(=O)[N]CC1CC1 + [H]	423.7
ethyl	C=CCS(=O)(=O)NCCC	C=CCS(=O)(=O)[N]CCC + [H]	418.9
trifluoromethyl	C=CCS(=O)(=O)NCC(F)(F)F	C=CCS(=O)(=O)[N]CC(F)(F)F + [H]	431.3
fluoro	C=CCS(=O)(=O)NCF	C=CCS(=O)(=O)[N]CF + [H]	445.0
acetyl	C=CCS(=O)(=O)NCC(C)=O	C=CCS(=O)(=O)[N]CC(C)=O + [H]	438.7
H	C=CCS(=O)(=O)NC	C=CCS(=O)(=O)[N]C + [H]	420.3
dimethylamino	C=CCS(=O)(=O)NCN(C)C	C=CCS(=O)(=O)[N]CN(C)C + [H]	425.7
phenyl	C=CCS(=O)(=O)NCc1ccccc1	C=CCS(=O)(=O)[N]Cc1ccccc1 + [H]	428.4
carboxy	C=CCS(=O)(=O)NCC(=O)O	C=CCS(=O)(=O)[N]CC(=O)O + [H]	434.4
hydroxy	C=CCS(=O)(=O)NCO	C=CCS(=O)(=O)[N]CO + [H]	439.3
methyl	C=CCS(=O)(=O)NCC	C=CCS(=O)(=O)[N]CC + [H]	421.7
ethynyl	C#CCNS(=O)(=O)CC=C	C#CC[N]S(=O)(=O)CC=C + [H]	429.8
methylsulfonyl	C=CCS(=O)(=O)NCS(C)(=O)=O	C=CCS(=O)(=O)[N]CS(C)(=O)=O + [H]	436.2
bromo	C=CCS(=O)(=O)NCBr	C=CCS(=O)(=O)[N]CBr + [H]	439.2
acetamido	C=CCS(=O)(=O)NCNC(C)=O	C=CCS(=O)(=O)[N]CNC(C)=O + [H]	445.3
nitro	C=CCS(=O)(=O)NC[N+](=O)[O-]	C=CCS(=O)(=O)[N]C[N+](=O)[O-] + [H]	443.1
vinyl	C=CCNS(=O)(=O)CC=C	C=CC[N]S(=O)(=O)CC=C + [H]	425.2
benzyl	C=CCS(=O)(=O)NCCc1ccccc1	C=CCS(=O)(=O)[N]CCc1ccccc1 + [H]	426.0
cyano	C=CCS(=O)(=O)NCC#N	C=CCS(=O)(=O)[N]CC#N + [H]	436.3
mercapto	C=CCS(=O)(=O)NCS	C=CCS(=O)(=O)[N]CS + [H]	423.5
carbamoyl	C=CCS(=O)(=O)NCC(N)=O	C=CCS(=O)(=O)[N]CC(N)=O + [H]	423.6
methoxycarbonyl	C=CCS(=O)(=O)NCC(=O)OC	C=CCS(=O)(=O)[N]CC(=O)OC + [H]	432.5
methoxy	C=CCS(=O)(=O)NCOC	C=CCS(=O)(=O)[N]COC + [H]	435.1
formyl	C=CCS(=O)(=O)NCC=O	C=CCS(=O)(=O)[N]CC=O + [H]	436.1
amino	C=CCS(=O)(=O)NCN	C=CCS(=O)(=O)[N]CN + [H]	428.0
acetoxy	C=CCS(=O)(=O)NCOC(C)=O	C=CCS(=O)(=O)[N]COC(C)=O + [H]	443.7

substituent	molecule	product	bond dissociation enthalpy (kJ/mol)
methoxy	COc1ccc(CC(=O)O)cc1	COc1[c]cc(CC(=O)O)cc1 + [H]	471.3
methyl	Cc1ccc(CC(=O)O)cc1	Cc1[c]cc(CC(=O)O)cc1 + [H]	471.1
hydroxy	O=C(O)Cc1ccc(O)cc1	O=C(O)Cc1c[c]c(O)cc1 + [H]	474.2
chloro	O=C(O)Cc1ccc(Cl)cc1	O=C(O)Cc1c[c]c(Cl)cc1 + [H]	479.3
cyclopropyl	O=C(O)Cc1ccc(C2CC2)cc1	O=C(O)Cc1c[c]c(C2CC2)cc1 + [H]	470.2
acetoxy	CC(=O)Oc1ccc(CC(=O)O)cc1	CC(=O)Oc1[c]cc(CC(=O)O)cc1 + [H]	475.9
H	carboxymethylbenzene (O=C(O)Cc1ccccc1)	O=C(O)Cc1c[c]ccc1 + [H]	471.6
acetyl	CC(=O)c1ccc(CC(=O)O)cc1	CC(=O)c1[c]cc(CC(=O)O)cc1 + [H]	468.0
mercapto	O=C(O)Cc1ccc(S)cc1	O=C(O)Cc1c[c]c(S)cc1 + [H]	472.5
isopropyl	CC(C)c1ccc(CC(=O)O)cc1	CC(C)c1[c]cc(CC(=O)O)cc1 + [H]	468.6
carboxymethyl	O=C(O)Cc1ccc(CC(=O)O)cc1	O=C(O)Cc1[c]cc(CC(=O)O)cc1 + [H]	472.3
trifluoromethyl	O=C(O)Cc1ccc(C(F)(F)F)cc1	O=C(O)Cc1c[c]c(C(F)(F)F)cc1 + [H]	477.9

## Deprotonation enthalpy

substituent	molecule	product	deprotonation enthalpy (kJ/mol)
ethyl	CCC1CCN(C(C)=O)C(=O)C1	CCC1[CH-]C(=O)N(C(C)=O)CC1	1498.2
benzyl	CC(=O)N1CCC(Cc2ccccc2)CC1=O	CC(=O)N1CCC(Cc2ccccc2)[CH-]C1=O	1490.2
cyano	CC(=O)N1CCC(C#N)CC1=O	CC(=O)N1CCC(C#N)[CH-]C1=O	1450.8
phenyl	CC(=O)N1CCC(c2ccccc2)CC1=O	CC(=O)N1CCC(c2ccccc2)[CH-]C1=O	1482.5
vinyl	C=CC1CCN(C(C)=O)C(=O)C1	C=CC1[CH-]C(=O)N(C(C)=O)CC1	1488.7
acetamido	CC(=O)NC1CCN(C(C)=O)C(=O)C1	CC(=O)NC1[CH-]C(=O)N(C(C)=O)CC1	1457.1
hydroxy	CC(=O)N1CCC(O)CC1=O	CC(=O)N1CCC(O)[CH-]C1=O	1463.5
amino	CC(=O)N1CCC(N)CC1=O	CC(=O)N1CCC(N)[CH-]C1=O	1488.9
ethynyl	C#CC1CCN(C(C)=O)C(=O)C1	C#CC1[CH-]C(=O)N(C(C)=O)CC1	1485.5
carboxy	CC(=O)N1CCC(C(=O)O)CC1=O	CC(=O)N1CCC(C(=O)O)[CH-]C1=O	1474.8
methylsulfonyl	CC(=O)N1CCC(S(C)(=O)=O)CC1=O	CC(=O)N1CCC(S(C)(=O)=O)[CH-]C1=O	1431.3
methoxy	COC1CCN(C(C)=O)C(=O)C1	COC1[CH-]C(=O)N(C(C)=O)CC1	1475.6
methylthio	CSC1CCN(C(C)=O)C(=O)C1	CSC1[CH-]C(=O)N(C(C)=O)CC1	1468.2
acetoxy	CC(=O)OC1CCN(C(C)=O)C(=O)C1	CC(=O)OC1[CH-]C(=O)N(C(C)=O)CC1	1460.1
methoxycarbonyl	COC(=O)C1CCN(C(C)=O)C(=O)C1	COC(=O)C1[CH-]C(=O)N(C(C)=O)CC1	1481.7
aminomethyl	CC(=O)N1CCC(CN)CC1=O	CC(=O)N1CCC(CN)[CH-]C1=O	1487.3
cyclopropyl	CC(=O)N1CCC(C2CC2)CC1=O	CC(=O)N1CCC(C2CC2)[CH-]C1=O	1497.4
fluoro	CC(=O)N1CCC(F)CC1=O	CC(=O)N1CCC(F)[CH-]C1=O	1455.9
tert-butyl	CC(=O)N1CCC(C(C)(C)C)CC1=O	CC(=O)N1CCC(C(C)(C)C)[CH-]C1=O	1492.3
acetyl	CC(=O)C1CCN(C(C)=O)C(=O)C1	CC(=O)C1[CH-]C(=O)N(C(C)=O)CC1	1472.0
trifluoromethyl	CC(=O)N1CCC(C(F)(F)F)CC1=O	CC(=O)N1CCC(C(F)(F)F)[CH-]C1=O	1461.6
formyl	CC(=O)N1CCC(C=O)CC1=O	CC(=O)N1CCC(C=O)[CH-]C1=O	1455.9
nitro	CC(=O)N1CCC([N+](=O)[O-])CC1=O	CC(=O)N1CCC([N+](=O)[O-])[CH-]C1=O	1432.5
hydroxymethyl	CC(=O)N1CCC(CO)CC1=O	CC(=O)N1CCC(CO)[CH-]C1=O	1477.5
mercapto	CC(=O)N1CCC(S)CC1=O	CC(=O)N1CCC(S)[CH-]C1=O	1465.1
dimethylamino	CC(=O)N1CCC(N(C)C)CC1=O	CC(=O)N1CCC(N(C)C)[CH-]C1=O	1488.8
isopropyl	CC(=O)N1CCC(C(C)C)CC1=O	CC(=O)N1CCC(C(C)C)[CH-]C1=O	1496.2
H	CC(=O)N1CCCCC1=O	CC(=O)N1CCC[CH-]C1=O	1504.2
carbamoyl	CC(=O)N1CCC(C(N)=O)CC1=O	CC(=O)N1CCC(C(N)=O)[CH-]C1=O	1456.4
methyl	CC(=O)N1CCC(C)CC1=O	CC(=O)N1CCC(C)[CH-]C1=O	1500.4